**Geometry (computed, isolated molecules, Å, at the energy minimum)**

17
C8H7NO
C -2.0164 -0.0059 -1.5824
H 1.3769 1.6388 -0.6311
H 1.3850 -1.8715 0.9681
N -2.8131 0.7037 -2.0336
H -1.1386 -2.7798 -2.1239
C -0.1458 -0.5144 0.0837
C -1.0313 -0.8508 -1.0051
O 0.2559 -2.6137 -0.6040
C -0.0905 0.7777 0.7881
C 1.1525 1.1814 1.5269
C 0.7915 1.8740 0.2446
C 0.6018 -1.6276 0.2752
H -1.0311 1.1037 1.2107
H 0.4196 2.8850 0.2957
H 1.0296 1.7236 2.4509
H 1.9921 0.5032 1.5066
C -0.7382 -2.1274 -1.3705

Structure: N#Cc1cocc1C1CC1

29
C13H8F3N3O2
C -0.5104 0.2233 2.0385
H 3.2938 1.5985 -4.0605
O 3.4431 -0.6633 -2.6851
H -1.9983 1.2628 -1.3897
C -1.8473 0.6290 1.9243
C -2.3958 1.0098 0.7132
N 1.6049 0.1096 -1.4753
C -3.4652 -0.2945 3.3224
F -3.9870 -0.1057 4.5164
C 2.3908 1.3976 -3.5044
C 2.3092 0.1546 -2.7331
H -3.4253 1.3302 0.6728
H 0.6332 0.3668 -3.7802
C -1.6033 0.9737 -0.4268
C 3.1560 -1.9421 -2.6335
C 2.9244 -3.1195 -2.5813
H 2.7276 -4.1599 -2.5385
O -2.6053 0.7217 3.0859
H 0.9238 -0.7370 5.3053
H 1.3053 -0.1196 0.9419
F -4.4572 -0.3320 2.4294
C 0.0363 -0.1436 3.3047
C 0.5096 -0.4585 4.3681
F -2.8683 -1.4812 3.2910
C -0.2793 0.5616 -0.3359
N 0.4471 0.5562 -1.5619
C 0.2735 0.1916 0.8873
N 1.6206 0.2261 -3.9830
H 1.8432 2.2439 -3.1121

Structure: C#CO[C@@]1(/N=N/c2ccc(OC(F)(F)F)c(C#C)c2)CN1

33
C13H14ClNO3S
C -1.7524 -1.9480 -0.3010
H 3.4515 1.0928 -2.9341
H -1.3123 0.6463 0.1308
O -2.5088 -2.6897 -2.3639
C 0.6118 1.0057 -0.5824
H -3.2090 0.6448 3.3906
C -0.3726 0.0997 -0.0002
H -1.8453 -0.1927 4.1619
H 0.9930 -0.9817 1.2700
S 3.8594 4.6058 -2.2731
C -2.1941 0.2883 3.2437
C -1.0077 -1.3251 1.9739
C -0.7031 -1.0572 -0.9512
O -2.0225 -4.2038 -0.8902
H 0.2721 0.4253 2.0275
H -0.6549 -1.7178 2.9341
H -2.6666 -1.3621 -0.2045
H -0.4440 -3.1187 0.9273
H 1.9793 4.5204 -0.7207
C 4.2322 3.1086 -3.0143
H 5.0438 3.0399 -3.7179
N -2.1208 -3.0488 -1.2630
H -1.0683 -0.6819 -1.9019
C 2.5732 3.9204 -1.3885
O -2.2332 -0.6355 2.1767
H -2.1199 -3.0931 1.4744
C 3.3982 2.1155 -2.5961
Cl 0.7583 -2.0141 -1.3420
C 1.4408 1.7440 -1.0598
H -1.5484 1.1420 3.0256
C -1.3240 -2.4890 1.0461
C 2.4309 2.5798 -1.6514
C 0.0637 -0.4201 1.3736

Structure: CO[C@@H]1C[C@@H](C#Cc2ccsc2)[C@@H](Cl)[C@@H]([N+](=O)[O-])C1

33
C13H14ClNO3S
C -0.2150 -0.6259 -1.3876
H 2.0814 0.6103 -1.7458
C -2.5256 0.3762 -2.1602
H 1.9133 -2.3558 0.6354
O 3.1552 2.3505 1.4606
C 2.0651 0.0329 -0.8273
C -2.6840 1.1931 -3.3221
C -3.9775 1.5780 -3.5119
C -0.1074 -1.1143 3.7879
H -4.3770 2.1904 -4.3017
C 1.0806 -1.1418 -0.9366
C 1.5803 0.1868 1.6575
C 1.6658 0.9245 0.3386
H 1.2848 0.8829 2.4392
O 0.5317 -1.7483 2.7007
H -0.1952 -1.8550 4.5771
H -1.1070 -0.7691 3.5063
C -3.7184 0.1738 -1.5085
H -3.8835 -0.4029 -0.6147
Cl 3.7296 -0.5815 -0.6052
O 2.7385 2.7398 -0.6310
H -0.4246 -0.5431 1.3394
H 0.2112 -2.6786 0.3056
C 0.9568 -1.8908 0.3957
C 0.5748 -0.9593 1.5313
S -5.0096 0.9599 -2.2948
H -1.8676 1.4689 -3.9704
N 2.6072 2.1020 0.4022
C -1.2794 -0.1650 -1.7306
H 0.4670 -0.2655 4.1652
H 1.4689 -1.8239 -1.6943
H 2.5547 -0.2218 1.9237
H 0.7049 1.3723 0.0762

Structure: CO[C@@H]1C[C@@H](C#Cc2ccsc2)[C@H](Cl)[C@H]([N+](=O)[O-])C1